Enthalpies of isomers (computed, isolated molecules, 298.15 K)

C13H13N (±3 kJ/mol)

isomer: ΔH relative to the lowest isomer listed (kJ/mol)
- C=C(C)/C=C(\C)c1ccc(C#N)cc1: 0
- C=CC/C(C)=C\c1ccc(C#N)cc1: 11
- N#CCCC=C=CCc1ccccc1: 71

C10H9N3 (±2 kJ/mol)

- CCc1ccc2nc(C#N)[nH]c2c1: 0
- c1cc2cnncc2c2c1NCC2: 88

C11H11NO2 (±1 kJ/mol)

- NC(=O)C/C=C/c1cccc(C=O)c1: 0
- NC(=O)C/C=C\c1cccc(C=O)c1: 2

C7H6F3NO (±2 kJ/mol)

- Nc1cccc(OC(F)(F)F)c1: 0
- FC(F)(F)[C@H]1N[C@@H]1c1ccco1: 168
- CC#CC[C@H](C#N)OC(F)(F)F: 210
- Cc1cnccc1OC(F)(F)F: 18
- COc1cccc(C(F)(F)F)n1: 28
- C#CN1C[C@H](C(F)(F)F)CC1=O: 155

C7H8ClN3O (±0.9 kJ/mol)

- NNc1c(Cl)cccc1/C=N\O: 9
- NNc1c(Cl)cccc1/C=N/O: 0

C11H10N4OS (±3 kJ/mol)

- O=C(Nc1csnn1)c1cccc2c1NCC2: 52
- CSc1nc(C#C[C@H]2CCc3c[nH]nc32)no1: 386
- N#C[C@H]1CCC[C@@H]1Oc1ccnc2snnc12: 161
- O=C(Nc1cccnc1)Nc1cnccc1S: 0
- CC(=O)c1ccnnc1Sc1ccc(N)cn1: 169